Isomers of C16H26N4OSi, computed (gas phase, 298.15 K, machine-learned potential, ±0.3 kcal/mol)

isomer: ΔH relative to the lowest isomer listed (kcal/mol)
C#C[C@@H]1CCC[C@@H](/N=C/c2nc(OC)n[nH]2)C[C@@H]1[Si](C)(C)C: 0.0
C#C[C@@H]1CCC[C@@H](/N=C\c2nc(OC)n[nH]2)C[C@H]1[Si](C)(C)C: 5.0
C#C[C@@H]1CCC[C@H](/N=C/c2nc(OC)n[nH]2)C[C@@H]1[Si](C)(C)C: 0.2
C#C[C@@H]1CCC[C@@H](/N=C/c2nc(OC)n[nH]2)C[C@H]1[Si](C)(C)C: 0.8